Conformers of C[C@@H]1C[C@@H]2CC[C@H](CC=O)Cc3nncnc3[C@H]2C1 (computed, isolated molecules, atoms numbered as in the SMILES, hydrogens last, from a machine-learned potential, ±0.1 kcal/mol)

{"conformer": "1", "shape": "C6-C7-C8-C9 70°; C7-C8-C9-O10 5°", "energy_above_the_lowest_kcal_per_mol": 0.00}
{"conformer": "2", "shape": "C6-C7-C8-C9 164°; C7-C8-C9-O10 -5°", "energy_above_the_lowest_kcal_per_mol": 0.57}
{"conformer": "3", "shape": "C6-C7-C8-C9 -65°; C7-C8-C9-O10 -1°", "energy_above_the_lowest_kcal_per_mol": 0.84}
{"conformer": "4", "shape": "C6-C7-C8-C9 71°; C7-C8-C9-O10 6°", "energy_above_the_lowest_kcal_per_mol": 1.21}
{"conformer": "5", "shape": "C6-C7-C8-C9 169°; C7-C8-C9-O10 130°", "energy_above_the_lowest_kcal_per_mol": 1.83}